## Computed electron affinities of radicals (isolated molecules, 298.15 K, machine-learned potential, ±1.8 kJ/mol)

radical       anion          electron affinity (kJ/mol)
CC(CC[O])N=O  CC(CC[O-])N=O  226